**Electron affinities of radicals (calculated, gas phase, 298.15 K, machine-learned potential, ±2 kJ/mol)**

radical: anion | electron affinity (kJ/mol)
- CCC1=N[N]C(C)=C1: CCc1cc(C)[n-]n1 | 253.2
- [CH2]C(=O)ON=Cc1ccc(OC)cc1: [CH2-]C(=O)ON=Cc1ccc(OC)cc1 | 193.7